**Bond dissociation enthalpies of N#CCC(=O)NCCc1ccccc1 (computed, gas phase, 298.15 K, ±0.03 eV)**

| bond | radicals formed | bond dissociation enthalpy (eV) |
| --- | --- | --- |
| C-C | [C]#N + [CH2]C(=O)NCCc1ccccc1 | 5.050 |
| C-H | N#CCC(=O)NCCc1cc[c]cc1 + hydrogen atom ([H]) | 4.904 |
| C-H | N#CCC(=O)NCCc1c[c]ccc1 + hydrogen atom ([H]) | 4.888 |
| C-H | N#CCC(=O)NCCc1[c]cccc1 + hydrogen atom ([H]) | 4.874 |
| N-H | N#CCC(=O)[N]CCc1ccccc1 + hydrogen atom ([H]) | 4.816 |
| C-C | [CH2]CNC(=O)CC#N + phenyl radical ([c]1ccccc1) | 4.531 |
| C-N | N#CC[C]=O + [NH]CCc1ccccc1 | 4.428 |
| C-N | N#CCC([NH])=O + [CH2]Cc1ccccc1 | 4.394 |
| C-H | N#CCC(=O)N[CH]Cc1ccccc1 + hydrogen atom ([H]) | 4.053 |
| C-H | N#C[CH]C(=O)NCCc1ccccc1 + hydrogen atom ([H]) | 3.980 |
| C-H | N#CCC(=O)NC[CH]c1ccccc1 + hydrogen atom ([H]) | 3.874 |
| C-C | [CH2]C#N + O=[C]NCCc1ccccc1 | 3.497 |
| C-C | [CH2]NC(=O)CC#N + benzyl radical ([CH2]c1ccccc1) | 3.157 |